# Bond lengths and angles, calculated (isolated molecules, atoms numbered as in the SMILES, hydrogens last)

## CC[C@H]1c2ccccc2[C@H]1CNc1nc2n[nH]nc2nc1NC

bond: length (Å)
- C1-C2: 1.523
- C2-C3: 1.520
- C3-C4: 1.523
- C4:C5: 1.384
- C5:C6: 1.400
- C6:C7: 1.397
- C7:C8: 1.400
- C8:C9: 1.385
- C9-C10: 1.518
- C10-C11: 1.522
- C11-N12: 1.458
- N12-C13: 1.374
- C13:N14: 1.304
- N14:C15: 1.360
- C15:N16: 1.338
- N16:N17: 1.327
- N17:N18: 1.326
- N18:C19: 1.338
- C19:N20: 1.361
- N20:C21: 1.303
- C21-N22: 1.377
- N22-C23: 1.454
- C10-C3: 1.585
- C21:C13: 1.476
- C9:C4: 1.390
- C19:C15: 1.405

angle: value (degrees)
- C1-C2-C3: 111.5
- C2-C3-C4: 117.5
- C2-C3-C10: 118.9
- C4-C3-C10: 86.2
- C3-C4-C5: 144.3
- C3-C4-C9: 93.6
- C5-C4-C9: 122.1
- C4-C5-C6: 115.9
- C5-C6-C7: 121.9
- C6-C7-C8: 121.7
- C7-C8-C9: 115.8
- C8-C9-C10: 143.7
- C8-C9-C4: 122.6
- C10-C9-C4: 93.8

## CC[C@H]1c2ccccc2[C@@H]1CNc1nc2n[nH]nc2nc1NC

bond: length (Å)
- C1-C2: 1.523
- C2-C3: 1.518
- C3-C4: 1.521
- C4:C5: 1.383
- C5:C6: 1.400
- C6:C7: 1.397
- C7:C8: 1.400
- C8:C9: 1.384
- C9-C10: 1.520
- C10-C11: 1.519
- C11-N12: 1.456
- N12-C13: 1.375
- C13:N14: 1.304
- N14:C15: 1.360
- C15:N16: 1.338
- N16:N17: 1.327
- N17:N18: 1.327
- N18:C19: 1.338
- C19:N20: 1.361
- N20:C21: 1.303
- C21-N22: 1.376
- N22-C23: 1.454
- C10-C3: 1.577
- C21:C13: 1.476
- C9:C4: 1.390
- C19:C15: 1.405

angle: value (degrees)
- C1-C2-C3: 111.8
- C2-C3-C4: 117.4
- C2-C3-C10: 115.4
- C4-C3-C10: 86.3
- C3-C4-C5: 144.0
- C3-C4-C9: 93.6
- C5-C4-C9: 122.3
- C4-C5-C6: 115.8
- C5-C6-C7: 121.9
- C6-C7-C8: 121.8
- C7-C8-C9: 115.8
- C8-C9-C10: 144.1
- C8-C9-C4: 122.5
- C10-C9-C4: 93.4

## CC[C@H]1c2cccnc2CC[C@H]1C

bond: length (Å)
- C1-C2: 1.523
- C2-C3: 1.538
- C3-C4: 1.512
- C4:C5: 1.394
- C5:C6: 1.385
- C6:C7: 1.389
- C7:N8: 1.331
- N8:C9: 1.341
- C9-C10: 1.507
- C10-C11: 1.523
- C11-C12: 1.525
- C12-C13: 1.523
- C12-C3: 1.537
- C9:C4: 1.401

angle: value (degrees)
- C1-C2-C3: 114.1
- C2-C3-C4: 111.4
- C2-C3-C12: 113.0
- C4-C3-C12: 109.8
- C3-C4-C5: 121.1
- C3-C4-C9: 121.5
- C5-C4-C9: 117.4
- C4-C5-C6: 120.0
- C5-C6-C7: 118.0
- C6-C7-N8: 123.3
- C7-N8-C9: 118.4
- N8-C9-C10: 114.9
- N8-C9-C4: 122.9
- C10-C9-C4: 122.1

## CC[C@H]1c2nc(Cc3cccnc3)sc2CC[C@@H]1CO

bond: length (Å)
- C1-C2: 1.522
- C2-C3: 1.534
- C3-C4: 1.501
- C4:N5: 1.379
- N5:C6: 1.299
- C6-C7: 1.503
- C7-C8: 1.503
- C8:C9: 1.393
- C9:C10: 1.386
- C10:C11: 1.391
- C11:N12: 1.333
- N12:C13: 1.335
- C6:S14: 1.734
- S14:C15: 1.721
- C15-C16: 1.495
- C16-C17: 1.529
- C17-C18: 1.531
- C18-C19: 1.519
- C19-O20: 1.422
- C18-C3: 1.538
- C15:C4: 1.363
- C13:C8: 1.392

angle: value (degrees)
- C1-C2-C3: 113.5
- C2-C3-C4: 110.4
- C2-C3-C18: 113.5
- C4-C3-C18: 110.0
- C3-C4-N5: 120.3
- C3-C4-C15: 124.0
- N5-C4-C15: 115.7
- C4-N5-C6: 110.8
- N5-C6-C7: 123.5
- N5-C6-S14: 114.6
- C7-C6-S14: 121.9
- C6-C7-C8: 113.3
- C7-C8-C9: 121.6
- C7-C8-C13: 120.9

## CC/C=C(/Nc1ccccc1)[C@H]1CSCN(C#N)[C@H]1CC#N

bond: length (Å)
- C1-C2: 1.528
- C2-C3: 1.497
- C3=C4: 1.338
- C4-N5: 1.428
- N5-C6: 1.408
- C6:C7: 1.394
- C7:C8: 1.393
- C8:C9: 1.388
- C9:C10: 1.393
- C10:C11: 1.386
- C4-C12: 1.516
- C12-C13: 1.530
- C13-S14: 1.811
- S14-C15: 1.805
- C15-N16: 1.460
- N16-C17: 1.345
- C17#N18: 1.161
- N16-C19: 1.478
- C19-C20: 1.539
- C20-C21: 1.461
- C21#N22: 1.156
- C11:C6: 1.399
- C19-C12: 1.545

angle: value (degrees)
- C1-C2-C3: 111.3
- C2-C3-C4: 127.4
- C3-C4-N5: 120.8
- C3-C4-C12: 123.0
- N5-C4-C12: 115.8
- C4-N5-C6: 120.3
- N5-C6-C7: 122.5
- N5-C6-C11: 118.5
- C7-C6-C11: 119.1
- C6-C7-C8: 120.1
- C7-C8-C9: 120.7
- C8-C9-C10: 119.1
- C9-C10-C11: 120.6
- C10-C11-C6: 120.4

## CC/C=C(\Nc1ccccc1)[C@H]1CSCN(C#N)[C@H]1CC#N

bond: length (Å)
- C1-C2: 1.530
- C2-C3: 1.500
- C3=C4: 1.343
- C4-N5: 1.405
- N5-C6: 1.424
- C6:C7: 1.394
- C7:C8: 1.389
- C8:C9: 1.391
- C9:C10: 1.390
- C10:C11: 1.390
- C4-C12: 1.515
- C12-C13: 1.525
- C13-S14: 1.810
- S14-C15: 1.810
- C15-N16: 1.455
- N16-C17: 1.344
- C17#N18: 1.162
- N16-C19: 1.472
- C19-C20: 1.530
- C20-C21: 1.461
- C21#N22: 1.156
- C11:C6: 1.393
- C19-C12: 1.544

angle: value (degrees)
- C1-C2-C3: 112.7
- C2-C3-C4: 124.4
- C3-C4-N5: 122.0
- C3-C4-C12: 124.1
- N5-C4-C12: 113.6
- C4-N5-C6: 121.2
- N5-C6-C7: 118.5
- N5-C6-C11: 121.8
- C7-C6-C11: 119.7
- C6-C7-C8: 120.1
- C7-C8-C9: 120.3
- C8-C9-C10: 119.6
- C9-C10-C11: 120.3
- C10-C11-C6: 120.0